Computed enthalpies of homolysis of OCc1cccnc1-c1ccccc1 (isolated molecules, 298.15 K, machine-learned potential, ±0.03 eV)

bond  radicals formed                                   enthalpy of homolysis (eV)
C-H   OCc1c[c]cnc1-c1ccccc1 + hydrogen atom ([H])       4.912
C-H   OCc1cccnc1-c1cc[c]cc1 + hydrogen atom ([H])       4.893
C-H   OCc1cccnc1-c1c[c]ccc1 + hydrogen atom ([H])       4.882
C-H   OCc1[c]ccnc1-c1ccccc1 + hydrogen atom ([H])       4.878
C-C   OCc1[c]nccc1 + phenyl radical ([c]1ccccc1)        4.846
C-H   OCc1cccnc1-c1[c]cccc1 + hydrogen atom ([H])       4.820
C-H   OCc1cc[c]nc1-c1ccccc1 + hydrogen atom ([H])       4.649
O-H   [O]Cc1cccnc1-c1ccccc1 + hydrogen atom ([H])       4.555
C-C   [CH2]O + [c]1cccnc1-c1ccccc1                      4.165
C-H   O[CH]c1cccnc1-c1ccccc1 + hydrogen atom ([H])      3.585
C-O   hydroxyl radical ([OH]) + [CH2]c1cccnc1-c1ccccc1  3.525